# Conformers (computed, isolated molecules, atoms numbered as in the SMILES, hydrogens last, machine-learned potential, ±0.004 eV)

## O=C(c1c[nH]cn1)N(c1cnno1)C(F)(F)F

conformer	shape	relative energy (eV)
1	O1-C2-C3-C4 -13°; O1-C2-N8-C9 148°; C2-N8-C9-C10 139°; C2-N8-C14-F15 -171°	0.000
2	O1-C2-C3-C4 10°; O1-C2-N8-C9 -155°; C2-N8-C9-C10 63°; C2-N8-C14-F15 56°	0.012
3	O1-C2-C3-C4 20°; O1-C2-N8-C9 22°; C2-N8-C9-C10 -26°; C2-N8-C14-F15 18°	0.090
4	O1-C2-C3-C4 155°; O1-C2-N8-C9 140°; C2-N8-C9-C10 145°; C2-N8-C14-F15 73°	0.194

## O=C(c1c[nH]nn1)c1nccnc1Sc1cccc2ccccc12

conformer	shape	relative energy (eV)
1	O1-C2-C3-C4 2°; O1-C2-C8-N9 111°; N12-C13-S14-C15 147°; C13-S14-C15-C16 119°	0.000
2	O1-C2-C3-C4 -2°; O1-C2-C8-N9 -112°; N12-C13-S14-C15 -145°; C13-S14-C15-C16 60°	0.008
3	O1-C2-C3-C4 0°; O1-C2-C8-N9 111°; N12-C13-S14-C15 129°; C13-S14-C15-C16 -62°	0.027
4	O1-C2-C3-C4 -2°; O1-C2-C8-N9 86°; N12-C13-S14-C15 23°; C13-S14-C15-C16 -115°	0.031
5	O1-C2-C3-C4 -4°; O1-C2-C8-N9 94°; N12-C13-S14-C15 27°; C13-S14-C15-C16 -116°	0.033